Geometry, calculated (gas phase, Å, at the energy minimum)

C#CCN(C)/C=C/[SiH3], C6H11NSi:

19
C6H11NSi
C -1.029 -3.155 0.035
C -1.463 -2.037 0.158
C -1.927 -0.651 0.323
N -0.859 0.279 0.642
C -0.227 0.076 1.927
C -0.057 0.662 -0.413
C 1.233 1.052 -0.358
Si 2.099 1.643 -1.867
H -0.653 -4.141 -0.083
H -2.671 -0.613 1.119
H -2.412 -0.319 -0.594
H -0.995 -0.152 2.663
H 0.281 0.989 2.229
H 0.499 -0.743 1.906
H -0.582 0.663 -1.363
H 1.750 1.018 0.593
H 3.300 0.834 -2.166
H 2.548 3.047 -1.742
H 1.163 1.548 -3.008

Rotational constants (GHz): 2.949, 0.794, 0.709

C#CCN(C)/C=C/c1ccc(F)cc1, C12H12FN:

26
C12H12FN
C -2.774 1.331 -2.914
C -1.795 0.649 -3.082
C -0.615 -0.218 -3.222
N -0.359 -1.043 -2.054
C -1.388 -2.020 -1.772
C 0.190 -0.375 -0.971
C -0.024 -0.644 0.329
C 0.678 0.027 1.426
C 1.918 0.657 1.263
C 2.541 1.310 2.317
C 1.922 1.316 3.554
F 2.526 1.940 4.582
C 0.710 0.688 3.768
C 0.098 0.047 2.699
H -3.632 1.941 -2.773
H 0.266 0.396 -3.410
H -0.747 -0.871 -4.084
H -0.991 -2.778 -1.100
H -1.681 -2.500 -2.703
H -2.275 -1.569 -1.313
H 0.874 0.415 -1.257
H -0.766 -1.378 0.613
H 2.417 0.619 0.305
H 3.498 1.794 2.195
H 0.262 0.707 4.750
H -0.855 -0.442 2.852

Rotational constants (GHz): 1.735, 0.257, 0.253

C#CCN(C)/C=C/c1ccc(N)cc1, C12H14N2:

28
C12H14N2
C -2.537 0.739 3.729
C -1.352 0.946 3.650
C 0.101 1.136 3.518
N 0.741 0.155 2.657
C 0.671 -1.203 3.148
C 0.520 0.343 1.298
C 0.401 -0.615 0.364
C 0.285 -0.349 -1.072
C -0.270 -1.318 -1.913
C -0.425 -1.102 -3.275
C -0.022 0.103 -3.850
N -0.232 0.355 -5.212
C 0.547 1.074 -3.025
C 0.705 0.846 -1.666
H -3.583 0.571 3.797
H 0.562 1.084 4.504
H 0.301 2.129 3.116
H 1.406 -1.813 2.627
H -0.321 -1.647 3.007
H 0.907 -1.206 4.210
H 0.480 1.388 1.012
H 0.367 -1.655 0.662
H -0.596 -2.259 -1.488
H -0.868 -1.869 -3.897
H 0.406 1.030 -5.601
H -0.259 -0.476 -5.779
H 0.880 2.010 -3.455
H 1.184 1.606 -1.064

Rotational constants (GHz): 1.727, 0.263, 0.259

C#CCN(C)/C=C/c1ccc(OC)cc1, C13H15NO:

30
C13H15NO
C -2.175 1.385 4.179
C -1.111 0.819 4.196
C 0.209 0.170 4.155
N 1.012 0.556 3.007
C 1.384 1.953 2.983
C 0.619 -0.010 1.801
C 0.680 0.568 0.589
C 0.369 -0.122 -0.664
C 0.406 -1.519 -0.800
C 0.079 -2.135 -1.992
C -0.282 -1.373 -3.105
O -0.578 -2.073 -4.235
C -0.930 -1.318 -5.375
C -0.305 0.014 -3.005
C 0.020 0.619 -1.792
H -3.118 1.872 4.171
H 0.080 -0.912 4.136
H 0.761 0.417 5.062
H 1.722 2.244 3.976
H 2.204 2.095 2.281
H 0.552 2.603 2.690
H 0.268 -1.031 1.901
H 0.956 1.611 0.504
H 0.716 -2.132 0.035
H 0.114 -3.211 -2.092
H -0.116 -0.657 -5.678
H -1.828 -0.724 -5.194
H -1.125 -2.037 -6.164
H -0.572 0.631 -3.848
H -0.010 1.699 -1.723

Rotational constants (GHz): 1.646, 0.210, 0.209